**Bonds broken and formed (computed, isolated molecules, 298.15 K, bond dissociation enthalpies in kcal/mol, ±0.5 kcal/mol)**

O=C(COC(F)(F)F)OCCO + chloromethane, CCl -> COCCO + O=C(Cl)COC(F)(F)F: ΔH 15.8 kcal/mol
  broken: O-C in O=C(COC(F)(F)F)OCCO 100.1, C-Cl in chloromethane, CCl 83.6
  formed: O-C in COCCO 84.3, C-Cl in O=C(Cl)COC(F)(F)F 83.6

O=C(COO)OCCl + hydrogen, [H][H] -> OCCl + O=CCOO: ΔH 4.2 kcal/mol
  broken: O-C in O=C(COO)OCCl 94.9, H-H in hydrogen, [H][H] 104.1
  formed: O-H in OCCl 105.2, C-H in O=CCOO 89.6

O=C(COS(=O)(=O)O)OC[N+](=O)[O-] + water, O -> O=[N+]([O-])CO + O=C(O)COS(=O)(=O)O: ΔH -1.8 kcal/mol
  broken: C-O in O=C(COS(=O)(=O)O)OC[N+](=O)[O-] 91.6, O-H in water, O 118.6
  formed: C-O in O=[N+]([O-])CO 96.5, O-H in O=C(O)COS(=O)(=O)O 115.5

O=C(COS(=O)(=O)O)OCc1ccccc1 + hydrogen, [H][H] -> benzene, c1ccccc1 + COC(=O)COS(=O)(=O)O: ΔH -5.9 kcal/mol
  broken: C-C in O=C(COS(=O)(=O)O)OCc1ccccc1 103.6, H-H in hydrogen, [H][H] 104.1
  formed: C-H in benzene, c1ccccc1 112.6, C-H in COC(=O)COS(=O)(=O)O 101.0

O=C(CP(=O)(O)O)OCS + water, O -> OCS + O=C(O)CP(=O)(O)O: ΔH 3.1 kcal/mol
  broken: C-O in O=C(CP(=O)(O)O)OCS 86.2, O-H in water, O 118.6
  formed: C-O in OCS 89.1, O-H in O=C(O)CP(=O)(O)O 112.6

O=C(CS)OCBr + hydrogen peroxide, OO -> OOCBr + O=C(O)CS: ΔH -6.6 kcal/mol
  broken: O-C in O=C(CS)OCBr 95.3, O-O in hydrogen peroxide, OO 50.1
  formed: O-O in OOCBr 43.9, C-O in O=C(O)CS 108.1

O=C(CS)OCCl + hydrogen sulfide, S -> O=C(CS)OCS + hydrogen chloride, Cl: ΔH -4.5 kcal/mol
  broken: C-Cl in O=C(CS)OCCl 82.3, S-H in hydrogen sulfide, S 90.9
  formed: C-S in O=C(CS)OCS 74.7, Cl-H in hydrogen chloride, Cl 103.0

O=C(CS)OCF + hydrogen chloride, Cl -> O=C(CS)OC(F)Cl + hydrogen, [H][H]: ΔH 15.6 kcal/mol
  broken: C-H in O=C(CS)OCF 101.7, Cl-H in hydrogen chloride, Cl 103.0
  formed: C-Cl in O=C(CS)OC(F)Cl 85.0, H-H in hydrogen, [H][H] 104.1

O=C(CS)OCS + hydrogen, [H][H] -> O=COCS + methanethiol, CS: ΔH -4.2 kcal/mol
  broken: C-C in O=C(CS)OCS 86.1, H-H in hydrogen, [H][H] 104.1
  formed: C-H in O=COCS 99.6, C-H in methanethiol, CS 94.8